Calculated isomers of C6H14N2 (isolated molecules, 298.15 K, ±0.8 kJ/mol)

{"isomer": "C/C(=C\\CN)N(C)C", "enthalpy_above_the_lowest_of_these_kj_per_mol": 0.0}
{"isomer": "C/C(=C/CN)N(C)C", "enthalpy_above_the_lowest_of_these_kj_per_mol": 9.2}